**Bonds broken and formed, calculated (isolated molecules, 298.15 K, bond dissociation enthalpies in kcal/mol, ±0.5 kcal/mol)**

COC(=O)CCO + hydrogen peroxide, OO → COC(=O)CCOO + water, O: ΔH -5.7 kcal/mol
  broken: O-H in COC(=O)CCO 107.8, O-O in hydrogen peroxide, OO 50.1
  formed: O-O in COC(=O)CCOO 45.0, H-O in water, O 118.6

COC(O)CC(C)C + methane, C → dimethyl ether, COC + CC(C)CCO: ΔH 17.5 kcal/mol
  broken: O-C in COC(O)CC(C)C 90.7, C-H in methane, C 104.7
  formed: O-C in dimethyl ether, COC 83.5, C-H in CC(C)CCO 94.4

COC(O)CC1CC1 + methane, C → methanol, CO + COCCC1CC1: ΔH 17.5 kcal/mol
  broken: O-C in COC(O)CC1CC1 100.1, C-H in methane, C 104.7
  formed: O-C in methanol, CO 91.8, C-H in COCCC1CC1 95.5